Geometry, computed (gas phase, Å, at the energy minimum)

18
C4H5BF3NO4
H 2.1198 -2.0480 -0.3192
H 0.6849 1.7467 0.4916
F -0.6891 -2.1791 2.1933
H -2.5202 3.7336 0.4487
C -0.1254 1.4593 -0.1819
H 0.9434 -2.2361 -1.6301
C 0.4043 -1.9749 1.4890
B -1.4990 2.2424 -0.2427
O 0.0935 -2.0607 0.1875
F 1.3203 -2.8749 1.8548
O -2.4728 1.8200 -1.0807
C 1.2390 -0.2284 -0.9948
F 0.9041 -0.7727 1.8127
N 0.0124 0.4523 -0.9607
H -2.1862 1.0379 -1.5634
O -1.6587 3.3235 0.5535
C 1.1572 -1.7153 -0.7002
O 2.2725 0.2742 -1.3574

Structure: O=C(COC(F)(F)F)/N=C/B(O)O